# Calculated bond dissociation enthalpy by substituent (isolated molecules, 298.15 K, machine-learned potential, ±0.5 kcal/mol)

substituent       molecule               product                       bond dissociation enthalpy (kcal/mol)
isopropenyl       C=C(C)C(O)(C#N)CN      C=C(C)[C](O)C#N + [CH2]N      64.2
2-hydroxyethyl    N#CC(O)(CN)CCO         N#C[C](O)CCO + [CH2]N         72.8
methyl            CC(O)(C#N)CN           C[C](O)C#N + [CH2]N           74.2
H                 N#CC(O)CN              N#C[CH]O + [CH2]N             74.5
methylsulfonyl    CS(=O)(=O)C(O)(C#N)CN  CS(=O)(=O)[C](O)C#N + [CH2]N  77.1
trifluoromethoxy  N#CC(O)(CN)OC(F)(F)F   N#C[C](O)OC(F)(F)F + [CH2]N   82.0
fluoro            N#CC(O)(F)CN           N#C[C](O)F + [CH2]N           84.7

substituent     molecule                                    product                                           bond dissociation enthalpy (kcal/mol)
dimethylamino   CN(C)c1cccc2cc([N+](=O)[O-])[nH]c12         CN(C)c1cccc2c1[N]C([N+](=O)[O-])=C2 + [H]         86.8
hydroxy         O=[N+]([O-])c1cc2cccc(O)c2[nH]1             O=[N+]([O-])C1=Cc2cccc(O)c2[N]1 + [H]             89.5
acetamido       CC(=O)Nc1cccc2cc([N+](=O)[O-])[nH]c12       CC(=O)Nc1cccc2c1[N]C([N+](=O)[O-])=C2 + [H]       90.9
mercapto        O=[N+]([O-])c1cc2cccc(S)c2[nH]1             O=[N+]([O-])C1=Cc2cccc(S)c2[N]1 + [H]             91.8
methylthio      CSc1cccc2cc([N+](=O)[O-])[nH]c12            CSc1cccc2c1[N]C([N+](=O)[O-])=C2 + [H]            92.1
isopropyl       CC(C)c1cccc2cc([N+](=O)[O-])[nH]c12         CC(C)c1cccc2c1[N]C([N+](=O)[O-])=C2 + [H]         93.0
tert-butyl      CC(C)(C)c1cccc2cc([N+](=O)[O-])[nH]c12      CC(C)(C)c1cccc2c1[N]C([N+](=O)[O-])=C2 + [H]      93.0
cyclopropyl     O=[N+]([O-])c1cc2cccc(C3CC3)c2[nH]1         O=[N+]([O-])C1=Cc2cccc(C3CC3)c2[N]1 + [H]         93.0
ethyl           CCc1cccc2cc([N+](=O)[O-])[nH]c12            CCc1cccc2c1[N]C([N+](=O)[O-])=C2 + [H]            93.6
methyl          Cc1cccc2cc([N+](=O)[O-])[nH]c12             Cc1cccc2c1[N]C([N+](=O)[O-])=C2 + [H]             93.9
phenyl          O=[N+]([O-])c1cc2cccc(-c3ccccc3)c2[nH]1     O=[N+]([O-])C1=Cc2cccc(-c3ccccc3)c2[N]1 + [H]     95.0
fluoro          O=[N+]([O-])c1cc2cccc(F)c2[nH]1             O=[N+]([O-])C1=Cc2cccc(F)c2[N]1 + [H]             95.8
methoxy         COc1cccc2cc([N+](=O)[O-])[nH]c12            COc1cccc2c1[N]C([N+](=O)[O-])=C2 + [H]            95.8
hydroxymethyl   O=[N+]([O-])c1cc2cccc(CO)c2[nH]1            O=[N+]([O-])C1=Cc2cccc(CO)c2[N]1 + [H]            96.6
aminomethyl     NCc1cccc2cc([N+](=O)[O-])[nH]c12            NCc1cccc2c1[N]C([N+](=O)[O-])=C2 + [H]            96.9
cyano           N#Cc1cccc2cc([N+](=O)[O-])[nH]c12           N#Cc1cccc2c1[N]C([N+](=O)[O-])=C2 + [H]           98.7
acetyl          CC(=O)c1cccc2cc([N+](=O)[O-])[nH]c12        CC(=O)c1cccc2c1[N]C([N+](=O)[O-])=C2 + [H]        100.2
formyl          O=Cc1cccc2cc([N+](=O)[O-])[nH]c12           O=Cc1cccc2c1[N]C([N+](=O)[O-])=C2 + [H]           100.3
methylsulfonyl  CS(=O)(=O)c1cccc2cc([N+](=O)[O-])[nH]c12    CS(=O)(=O)c1cccc2c1[N]C([N+](=O)[O-])=C2 + [H]    100.3
nitro           O=[N+]([O-])c1cc2cccc([N+](=O)[O-])c2[nH]1  O=[N+]([O-])C1=Cc2cccc([N+](=O)[O-])c2[N]1 + [H]  105.0

substituent     molecule                 product                           bond dissociation enthalpy (kcal/mol)
phenyl          CC(Cc1ccccc1)C(=O)O      CC([CH]c1ccccc1)C(=O)O + [H]      89.4
ethynyl         C#CCC(C)C(=O)O           C#C[CH]C(C)C(=O)O + [H]           90.0
formyl          CC(CC=O)C(=O)O           CC([CH]C=O)C(=O)O + [H]           92.1
amino           CC(CN)C(=O)O             CC([CH]N)C(=O)O + [H]             93.1
methylthio      CSCC(C)C(=O)O            CS[CH]C(C)C(=O)O + [H]            93.4
dimethylamino   CC(CN(C)C)C(=O)O         CC([CH]N(C)C)C(=O)O + [H]         93.9
cyano           CC(CC#N)C(=O)O           CC([CH]C#N)C(=O)O + [H]           94.0
carboxy         CC(CC(=O)O)C(=O)O        CC([CH]C(=O)O)C(=O)O + [H]        95.8
nitro           CC(C[N+](=O)[O-])C(=O)O  CC([CH][N+](=O)[O-])C(=O)O + [H]  97.7
chloro          CC(CCl)C(=O)O            CC([CH]Cl)C(=O)O + [H]            98.3
acetoxy         CC(=O)OCC(C)C(=O)O       CC(=O)O[CH]C(C)C(=O)O + [H]       99.2
tert-butyl      CC(CC(C)(C)C)C(=O)O      CC([CH]C(C)(C)C)C(=O)O + [H]      99.3
hydroxymethyl   CC(CCO)C(=O)O            CC([CH]CO)C(=O)O + [H]            99.4
methyl          CCC(C)C(=O)O             C[CH]C(C)C(=O)O + [H]             99.6
benzyl          CC(CCc1ccccc1)C(=O)O     CC([CH]Cc1ccccc1)C(=O)O + [H]     99.9
ethyl           CCCC(C)C(=O)O            CC[CH]C(C)C(=O)O + [H]            99.9
isopropyl       CC(C)CC(C)C(=O)O         CC(C)[CH]C(C)C(=O)O + [H]         100.1
fluoro          CC(CF)C(=O)O             CC([CH]F)C(=O)O + [H]             100.5
methylsulfonyl  CC(CS(C)(=O)=O)C(=O)O    CC([CH]S(C)(=O)=O)C(=O)O + [H]    101.0
H               CC(C)C(=O)O              [CH2]C(C)C(=O)O + [H]             102.1